# Reaction enthalpies from bond strengths, computed (isolated molecules, 298.15 K, bond dissociation enthalpies in kcal/mol, ±0.5 kcal/mol)

CC(=O)NC(=O)C(=O)Cl + CCl (chloromethane) -> CC(=O)NC(C)=O + O=C(Cl)Cl; broken C-C in CC(=O)NC(=O)C(=O)Cl 75.3, C-Cl in CCl (chloromethane) 83.6; formed C-C in CC(=O)NC(C)=O 88.1, C-Cl in O=C(Cl)Cl 76.5; ΔH 158.9 - 164.6 = -5.7 kcal/mol

CC(=O)OC(=O)C(=O)C(=O)O + OO (hydrogen peroxide) -> O=C(O)C(=O)O (oxalic acid) + CC(=O)OC(=O)O; broken C-C in CC(=O)OC(=O)C(=O)C(=O)O 76.8, O-O in OO (hydrogen peroxide) 50.1; formed C-O in O=C(O)C(=O)O (oxalic acid) 110.5, C-O in CC(=O)OC(=O)O 111.0; ΔH 126.9 - 221.5 = -94.6 kcal/mol

CC(=O)OC(=O)C(=O)c1ccc(C#N)cc1 + S (hydrogen sulfide) -> CC(=O)OC(=O)C(=O)S + N#Cc1ccccc1 (benzonitrile); broken C-C in CC(=O)OC(=O)C(=O)c1ccc(C#N)cc1 98.2, S-H in S (hydrogen sulfide) 90.9; formed C-S in CC(=O)OC(=O)C(=O)S 74.0, C-H in N#Cc1ccccc1 (benzonitrile) 113.2; ΔH 189.1 - 187.2 = 1.9 kcal/mol

CC(C)(C)C(=O)C(=O)C1CC1 + ClCl (chlorine) -> Cl (hydrogen chloride) + CC(C)(C)C(=O)C(=O)C1CC1Cl; broken H-C in CC(C)(C)C(=O)C(=O)C1CC1 109.5, Cl-Cl in ClCl (chlorine) 57.8; formed H-Cl in Cl (hydrogen chloride) 103.0, C-Cl in CC(C)(C)C(=O)C(=O)C1CC1Cl 91.4; ΔH 167.3 - 194.4 = -27.1 kcal/mol

CC(C)C(=O)C(=O)Br + O (water) -> CC(C)C(=O)C(=O)O + Br (hydrogen bromide); broken C-Br in CC(C)C(=O)C(=O)Br 65.5, O-H in O (water) 118.6; formed C-O in CC(C)C(=O)C(=O)O 107.8, Br-H in Br (hydrogen bromide) 87.2; ΔH 184.1 - 195.0 = -10.9 kcal/mol

CC(C)C(=O)C=O + N (ammonia) -> CC(C)C(=O)C(N)=O + [H][H] (hydrogen); broken C-H in CC(C)C(=O)C=O 88.2, N-H in N (ammonia) 107.2; formed C-N in CC(C)C(=O)C(N)=O 101.1, H-H in [H][H] (hydrogen) 104.1; ΔH 195.4 - 205.2 = -9.8 kcal/mol